Isomers, calculated (gas phase, 298.15 K):

**C6H11NO (±0.016 eV)**

isomer,relative enthalpy (eV)
CC(=O)C[C@H]1N[C@@H]1C,0.000
C=CC[C@H]1N[C@@H]1CO,0.823
CO[C@H]1N[C@@H]1C1CC1,1.473

**C9H19N3 (±0.01 eV)**

isomer,relative enthalpy (eV)
C1CC[C@H]2NCCCN[C@@H]2NC1,0.000
C1CC[C@H]2NCCCN[C@H]2NC1,0.039

**C7H7NO2 (±0.02 eV)**

isomer,relative enthalpy (eV)
C=C(C#N)/C=C/CC(=O)O,0.000
C=C(/C=C/CC#N)C(=O)O,0.025
C=C(/C=C\C#N)OC(C)=O,0.327
C=C(/C=C/C#N)C(=O)OC,0.448
O=C[C@H]1N[C@@H]1c1ccco1,1.350
c1cc([C@H]2COO2)ccn1,3.219
C#CCC(=C)/C=C/[N+](=O)[O-],4.756
C#CC/C=C/C(=C)[N+](=O)[O-],4.886

**C4H8ClNO (±0.007 eV)**

isomer,relative enthalpy (eV)
C/N=C(\CCl)OC,0.000
C/N=C(/CCl)OC,0.130

**C3H6Br2N2O (±0.016 eV)**

isomer,relative enthalpy (eV)
O=C(NCBr)NCBr,0.000
N[C@H](Br)C(=O)NCBr,0.203

**C5H6N2O3 (±0.009 eV)**

isomer,relative enthalpy (eV)
N[C@H]1C(=O)NC(=O)[C@@H]1C=O,0.000
N[C@H]1C(=O)NC(=O)[C@H]1C=O,0.082

**C14H30N3O3PS2 (±0.014 eV)**

isomer,relative enthalpy (eV)
CC[P@](C)N1[C@H](C(C)(C)SC)O[C@@](N)(C(=O)O)[C@@]1(SC)N(C)C,0.000
CC[P@](C)N1[C@H](C(C)(C)SC)O[C@](N)(C(=O)O)[C@]1(SC)N(C)C,0.003
CC[P@](C)N1[C@@H](C(C)(C)SC)O[C@](N)(C(=O)O)[C@]1(SC)N(C)C,0.019
CC[P@](C)N1[C@H](C(C)(C)SC)O[C@@](N)(C(=O)O)[C@]1(SC)N(C)C,0.162

**C6H9NO (±0.008 eV)**

isomer,relative enthalpy (eV)
C=C(C)/C=C/C(N)=O,0.000
C=C(C)/C=C\C(N)=O,0.267